Conformers (computed, isolated molecules, atoms numbered as in the SMILES, hydrogens last, from a machine-learned potential, ±0.004 eV)

C#Cc1c(Cl)cnc(CCl)c1CN:

{"conformer": "1", "shape": "N7-C8-C9-Cl10 -108°; C8-C11-C12-N13 -102°; C11-C12-N13-H20 -59°", "energy_above_the_lowest_ev": 0.000}
{"conformer": "2", "shape": "N7-C8-C9-Cl10 -108°; C8-C11-C12-N13 -102°; C11-C12-N13-H20 74°", "energy_above_the_lowest_ev": 0.069}
{"conformer": "3", "shape": "N7-C8-C9-Cl10 -73°; C8-C11-C12-N13 -64°; C11-C12-N13-H20 -176°", "energy_above_the_lowest_ev": 0.138}

C#Cc1c(Cl)cncc1[C@H](C)[C@H]1CC[C@H]2CCS[C@H]2[C@H]1Br:

{"conformer": "1", "shape": "C8-C9-C10-C11 -113°; C9-C10-C12-C13 -171°; C10 on C12 equatorial; C16 on C15 axial; S18 on C19 equatorial; Br21 on C20 axial", "energy_above_the_lowest_ev": 0.000}
{"conformer": "2", "shape": "C8-C9-C10-C11 24°; C9-C10-C12-C13 92°; C10 on C12 equatorial; C16 on C15 axial; S18 on C19 equatorial; Br21 on C20 axial", "energy_above_the_lowest_ev": 0.085}
{"conformer": "3", "shape": "C8-C9-C10-C11 -116°; C9-C10-C12-C13 -176°", "energy_above_the_lowest_ev": 0.116}
{"conformer": "4", "shape": "C8-C9-C10-C11 -111°; C9-C10-C12-C13 169°; C10 on C12 axial; C16 on C15 equatorial; S18 on C19 axial; Br21 on C20 equatorial", "energy_above_the_lowest_ev": 0.125}
{"conformer": "5", "shape": "C8-C9-C10-C11 70°; C9-C10-C12-C13 -179°", "energy_above_the_lowest_ev": 0.128}

C#Cc1c(Cl)cncc1[C@H](C)[C@H]1CC[C@@H]2CCS[C@H]2[C@H]1Br:

{"conformer": "1", "shape": "C8-C9-C10-C11 -112°; C9-C10-C12-C13 -171°; C10 on C12 equatorial; C16 on C15 equatorial; S18 on C19 equatorial; Br21 on C20 axial", "energy_above_the_lowest_ev": 0.000}
{"conformer": "2", "shape": "C8-C9-C10-C11 76°; C9-C10-C12-C13 -174°; C10 on C12 equatorial; C16 on C15 equatorial; S18 on C19 equatorial; Br21 on C20 axial", "energy_above_the_lowest_ev": 0.006}
{"conformer": "3", "shape": "C8-C9-C10-C11 24°; C9-C10-C12-C13 91°; C10 on C12 equatorial; C16 on C15 equatorial; S18 on C19 equatorial; Br21 on C20 axial", "energy_above_the_lowest_ev": 0.081}

C#Cc1c(Cl)nc(S)c2c1S[C@](C=C)(SC)C2:

{"conformer": "1", "shape": "N6-C7-S8-H19 1°; S11-C12-C13-C14 -7°; S11-C12-S15-C16 61°", "energy_above_the_lowest_ev": 0.000}
{"conformer": "2", "shape": "N6-C7-S8-H19 -2°; S11-C12-C13-C14 114°; S11-C12-S15-C16 -61°", "energy_above_the_lowest_ev": 0.029}
{"conformer": "3", "shape": "N6-C7-S8-H19 -1°; S11-C12-C13-C14 -3°; S11-C12-S15-C16 64°", "energy_above_the_lowest_ev": 0.037}
{"conformer": "4", "shape": "N6-C7-S8-H19 1°; S11-C12-C13-C14 136°; S11-C12-S15-C16 -178°", "energy_above_the_lowest_ev": 0.037}
{"conformer": "5", "shape": "N6-C7-S8-H19 0°; S11-C12-C13-C14 135°; S11-C12-S15-C16 -57°", "energy_above_the_lowest_ev": 0.058}

C#Cc1c(F)[nH]c(C(=O)N(C)C(C)=O)c1Br:

{"conformer": "1", "shape": "N6-C7-C8-O9 -21°; C7-C8-N10-C11 -41°; C8-N10-C12-C13 -19°", "energy_above_the_lowest_ev": 0.000}
{"conformer": "2", "shape": "N6-C7-C8-O9 -23°; C7-C8-N10-C11 147°; C8-N10-C12-C13 -6°", "energy_above_the_lowest_ev": 0.039}
{"conformer": "3", "shape": "N6-C7-C8-O9 20°; C7-C8-N10-C11 -154°; C8-N10-C12-C13 -176°", "energy_above_the_lowest_ev": 0.070}
{"conformer": "4", "shape": "N6-C7-C8-O9 -177°; C7-C8-N10-C11 153°; C8-N10-C12-C13 -166°; hydrogen bond N6-H···O14 1.73 Å", "energy_above_the_lowest_ev": 0.096}

C#Cc1c(F)cc(CC[C@H]2CC[C@H](C(N)=O)[C@H]3C[C@H]23)cc1C(N)=O:

{"conformer": "1", "shape": "C6-C7-C8-C9 107°; C7-C8-C9-C10 -58°; C8-C9-C10-C11 -175°; C12-C13-C14-N15 -165°; C13-C14-N15-H37 13°", "energy_above_the_lowest_ev": 0.000}
{"conformer": "2", "shape": "C6-C7-C8-C9 -117°; C7-C8-C9-C10 62°; C8-C9-C10-C11 171°; C12-C13-C14-N15 -163°; C13-C14-N15-H37 9°", "energy_above_the_lowest_ev": 0.016}
{"conformer": "3", "shape": "C6-C7-C8-C9 101°; C7-C8-C9-C10 -61°; C8-C9-C10-C11 -175°; C12-C13-C14-N15 116°; C13-C14-N15-H37 9°", "energy_above_the_lowest_ev": 0.032}
{"conformer": "4", "shape": "C6-C7-C8-C9 -85°; C7-C8-C9-C10 -179°; C8-C9-C10-C11 -179°; C12-C13-C14-N15 -163°; C13-C14-N15-H37 177°", "energy_above_the_lowest_ev": 0.039}
{"conformer": "5", "shape": "C6-C7-C8-C9 -91°; C7-C8-C9-C10 180°; C8-C9-C10-C11 -180°; C12-C13-C14-N15 -163°; C13-C14-N15-H37 177°", "energy_above_the_lowest_ev": 0.039}